# Reaction enthalpies from bond strengths, calculated (isolated molecules, 298.15 K, bond dissociation enthalpies in kJ/mol, from a machine-learned potential, ±3 kJ/mol)

COC(=O)C1CCC(c2ccc(C#N)cc2)C1 + O -> COO + N#Cc1ccc(C2CCC(C=O)C2)cc1: ΔH 358.3 kJ/mol
  broken: O-C in COC(=O)C1CCC(c2ccc(C#N)cc2)C1 421.9, O-H in O 496.4
  formed: O-O in COO 184.3, C-H in N#Cc1ccc(C2CCC(C=O)C2)cc1 375.7